Conformers of CC(=O)ONc1cc(O)cc(OC#N)n1 (calculated, gas phase, atoms numbered as in the SMILES, hydrogens last, ±0.004 eV)

conformer	shape	relative energy (eV)
1	C1-C2-O4-N5 -168°; C2-O4-N5-C6 73°; O4-N5-C6-C7 -175°; C7-C8-O9-H21 1°; C10-C11-O12-C13 174°	0.000
2	C1-C2-O4-N5 -169°; C2-O4-N5-C6 72°; O4-N5-C6-C7 -174°; C7-C8-O9-H21 -180°; C10-C11-O12-C13 174°	0.003
3	C1-C2-O4-N5 178°; C2-O4-N5-C6 89°; O4-N5-C6-C7 25°; C7-C8-O9-H21 180°; C10-C11-O12-C13 -180°	0.026
4	C1-C2-O4-N5 -179°; C2-O4-N5-C6 107°; O4-N5-C6-C7 26°; C7-C8-O9-H21 1°; C10-C11-O12-C13 179°	0.029
5	C1-C2-O4-N5 180°; C2-O4-N5-C6 115°; O4-N5-C6-C7 25°; C7-C8-O9-H21 180°; C10-C11-O12-C13 -1°; hydrogen bond N5-H···O3 2.03 Å	0.046